Bond dissociation enthalpy by substituent (computed, isolated molecules, 298.15 K, ±0.03 eV)

substituent	molecule	product	bond dissociation enthalpy (eV)
chloro	NC1CCN(Cl)CC1	NC1[CH]CN(Cl)CC1 + [H]	4.371
hydroxymethyl	NC1CCN(CO)CC1	NC1[CH]CN(CO)CC1 + [H]	4.372
methyl	CN1CCC(N)CC1	CN1C[CH]C(N)CC1 + [H]	4.376
amino	NC1CCN(N)CC1	NC1[CH]CN(N)CC1 + [H]	4.386
isopropyl	CC(C)N1CCC(N)CC1	CC(C)N1C[CH]C(N)CC1 + [H]	4.387

substituent	molecule	product	bond dissociation enthalpy (eV)
phenyl	COC(=O)C(c1ccccc1)c1ccccc1	COC(=O)C(c1c[c]ccc1)c1ccccc1 + [H]	4.879
4-fluorophenyl	COC(=O)C(c1ccccc1)c1ccc(F)cc1	COC(=O)C(c1c[c]ccc1)c1ccc(F)cc1 + [H]	4.884
amino	COC(=O)C(N)c1ccccc1	COC(=O)C(N)c1c[c]ccc1 + [H]	4.884
acetamido	COC(=O)C(NC(C)=O)c1ccccc1	COC(=O)C(NC(C)=O)c1c[c]ccc1 + [H]	4.890
trifluoromethoxy	COC(=O)C(OC(F)(F)F)c1ccccc1	COC(=O)C(OC(F)(F)F)c1c[c]ccc1 + [H]	4.902

substituent	molecule	product	bond dissociation enthalpy (eV)
acetamido	CC(=O)NCC(=O)Nc1cccc(C2CC2)c1	CC(=O)N[CH]C(=O)Nc1cccc(C2CC2)c1 + [H]	3.697
methoxy	COCC(=O)Nc1cccc(C2CC2)c1	CO[CH]C(=O)Nc1cccc(C2CC2)c1 + [H]	3.856
ethyl	CCCC(=O)Nc1cccc(C2CC2)c1	CC[CH]C(=O)Nc1cccc(C2CC2)c1 + [H]	4.049
tert-butyl	CC(C)(C)CC(=O)Nc1cccc(C2CC2)c1	CC(C)(C)[CH]C(=O)Nc1cccc(C2CC2)c1 + [H]	4.096
nitro	O=C(C[N+](=O)[O-])Nc1cccc(C2CC2)c1	O=C([CH][N+](=O)[O-])Nc1cccc(C2CC2)c1 + [H]	4.123